Conformers, computed (isolated molecules, atoms numbered as in the SMILES, hydrogens last, ±0.004 eV)

**N#C/C=C/C=N\C(N)=O**

conformer: shape | energy above the lowest (eV)
- 1: C3-C4-C5-N6 179°; C5-N6-C7-N8 -131°; N6-C7-N8-H13 -13° | 0.000
- 2: C3-C4-C5-N6 33°; C5-N6-C7-N8 -113°; N6-C7-N8-H13 -163° | 0.176

**N#C/C=C\C=N/C(N)=O**

- 1: C3-C4-C5-N6 179°; C5-N6-C7-N8 -132°; N6-C7-N8-H13 -170° | 0.000
- 2: C3-C4-C5-N6 62°; C5-N6-C7-N8 -134°; N6-C7-N8-H13 17° | 0.185